# Reaction enthalpies from bond strengths (computed, isolated molecules, 298.15 K, bond dissociation enthalpies in kJ/mol, ±2 kJ/mol)

NC(=O)c1nc(F)n[nH]1 + hydrogen, [H][H] → Fc1nc[nH]n1 + formamide, NC=O; broken C-C in NC(=O)c1nc(F)n[nH]1 465, H-H in hydrogen, [H][H] 435; formed C-H in Fc1nc[nH]n1 498, C-H in formamide, NC=O 393; ΔH 900 - 891 = 9 kJ/mol